# Bond dissociation enthalpies (computed, gas phase, 298.15 K, some bonds left out, ±0.5 kcal/mol)

## CC(=O)Nc1ncn[nH]1

bond	radicals formed	bond dissociation enthalpy (kcal/mol)
C-N	CC([NH])=O + [c]1ncn[nH]1	121.8
C-H	CC(=O)Nc1n[c]n[nH]1 + [H] (hydrogen atom)	118.8
N-H	CC(=O)NC1=NC=N[N]1 + [H] (hydrogen atom)	101.4
C-H	[CH2]C(=O)Nc1ncn[nH]1 + [H] (hydrogen atom)	98.0
C-C	[CH3] (methyl radical) + O=[C]Nc1ncn[nH]1	92.0
C-N	C[C]=O (acetyl radical) + [NH]c1ncn[nH]1	86.0

## CC(=O)Nc1ncnc2ccccc12

bond	radicals formed	bond dissociation enthalpy (kcal/mol)
C-H	CC(=O)Nc1ncnc2[c]cccc12 + [H] (hydrogen atom)	115.4
C-H	CC(=O)Nc1ncnc2cc[c]cc12 + [H] (hydrogen atom)	113.4
C-H	CC(=O)Nc1ncnc2c[c]ccc12 + [H] (hydrogen atom)	113.0
C-H	CC(=O)Nc1ncnc2ccc[c]c12 + [H] (hydrogen atom)	110.9
C-H	CC(=O)Nc1n[c]nc2ccccc12 + [H] (hydrogen atom)	108.4
C-N	CC([NH])=O + [c]1ncnc2ccccc12	107.2
N-H	CC(=O)[N]c1ncnc2ccccc12 + [H] (hydrogen atom)	100.6
C-H	[CH2]C(=O)Nc1ncnc2ccccc12 + [H] (hydrogen atom)	97.9
C-C	[CH3] (methyl radical) + O=[C]Nc1ncnc2ccccc12	88.5
C-N	C[C]=O (acetyl radical) + [NH]c1ncnc2ccccc12	85.5